# Reaction thermochemistry, computed (isolated molecules, 298.15 K, from a machine-learned potential, ±3 kJ/mol)

| reaction | type | reaction enthalpy (kJ/mol) |
| --- | --- | --- |
| O=[N+]([O-])C1C=CNC=C1 + ClCl -> O=[N+]([O-])C1(Cl)C=CNC=C1 + Cl | chlorination of a saturated carbon | -121.9 |
| OCCC1C=CNC=C1 + Cl -> OCCC1C=CNCC1Cl | addition of hydrogen chloride to the C=C bond | -37.4 |
| C1=CC(C2CO2)C=CO1 + Cl -> ClC1COC=CC1C1CO1 | addition of hydrogen chloride to the C=C bond | -49.2 |
| C1=COC=CC1 + Cl -> ClC1CCC=CO1 | addition of hydrogen chloride to the C=C bond | -60.7 |